# Deprotonation enthalpies, calculated (gas phase, 298.15 K, ±0.02 eV)

## CS(=O)(=O)CC(N=O)S(C)(=O)=O

ion formed: atom, deprotonation enthalpy (eV)
CS(=O)(=O)C[C-](N=O)S(C)(=O)=O: C, 13.362
[CH2-]S(=O)(=O)C(CS(C)(=O)=O)N=O: C, 14.886
CS(=O)(=O)[CH-]C(N=O)S(C)(=O)=O: C, 14.916
[CH2-]S(=O)(=O)CC(N=O)S(C)(=O)=O: C, 15.292

## CC(C)(C)c1cccc2cc(Cl)[nH]c12

CC(C)(C)c1cccc2cc(Cl)[n-]c12: N, 14.590

## CC(=O)CCN=Cc1cccs1

CC(=O)[CH-]CN=Cc1cccs1: C, 15.573
[CH2-]C(=O)CCN=Cc1cccs1: C, 15.681